**Computed geometry (isolated molecules, Å, at the energy minimum)**

CN(C[C@@H](CF)c1ccccc1)C1CCCCCC1, C17H26FN:

Rotational constants (GHz): 0.604, 0.198, 0.187

45
CN(C[C@@H](CF)c1ccccc1)C1CCCCCC1 C17H26FN
H -0.3801 -3.1529 -1.4203
H 0.6884 0.7538 1.0292
H 1.7503 2.1169 -2.8950
H 2.2820 3.8463 0.3477
C 0.5673 5.1330 0.3951
H 1.0956 5.9398 0.8837
C -1.4441 4.2264 -0.5544
C 1.3186 1.6128 -0.8360
H -1.9962 -1.0162 0.0297
H -2.4894 4.3282 -0.8110
C -2.5170 -3.1056 0.1639
H -2.4698 -1.7457 -1.4832
H 2.3590 1.7617 -0.5328
C 0.7313 0.4489 -0.0274
C -0.5781 -3.3771 1.8341
H 1.3729 -2.8248 -0.0873
C 0.6732 -1.9974 0.0629
H -0.1758 -4.2065 1.2425
C -2.0832 -3.2652 1.6151
C -0.7763 5.2740 0.0712
C 2.7310 -0.7734 0.5056
H -0.4061 -3.6388 2.8796
C -0.4388 -2.1469 -0.9979
H 3.2195 -1.7409 0.3978
C 1.3787 1.2743 -2.3134
H -0.1889 -1.4670 -1.8129
H 3.3949 -0.0205 0.0826
C 1.2351 3.9509 0.0915
H 1.0698 -2.0341 2.1593
H -2.2780 -4.0202 -0.3882
C -1.8922 -1.9223 -0.5737
H -0.4307 -1.2301 1.7630
C -0.7756 3.0448 -0.8537
H 2.6233 -0.5569 1.5781
F 0.1102 0.9624 -2.8021
H 2.0020 0.3958 -2.4675
H -0.2942 0.2959 -0.3595
H -1.2990 6.1908 0.3040
N 1.4704 -0.7888 -0.2132
H -3.6044 -3.0078 0.1405
C 0.1920 -2.0931 1.5135
H -2.5715 -4.1493 2.0310
H -1.3034 2.2409 -1.3461
H -2.4502 -2.4102 2.1916
C 0.5776 2.8938 -0.5376

CN(C[C@@H](CNN)C1CC1)CS(C)(=O)=O, C9H21N3O2S:

Rotational constants (GHz): 0.785, 0.358, 0.288

36
CN(C[C@@H](CNN)C1CC1)CS(C)(=O)=O C9H21N3O2S
H -2.5784 -1.7801 -1.0703
H 0.6163 -1.7649 1.4985
H 2.6624 0.4522 0.7077
C -2.9051 3.1728 -0.0973
H -0.1425 -1.9195 -1.4836
C 2.6512 -2.5525 1.1777
H 1.1143 -4.1420 0.9094
H 3.5517 -2.2406 0.6680
H -2.5523 0.6905 -1.3629
S -2.1209 1.7894 0.6748
H -2.1919 3.6731 -0.7474
C 0.0480 -0.9012 -1.1349
H -3.7795 2.8341 -0.6457
N 1.5412 1.5463 -0.7374
C 1.6660 0.4720 0.2425
C 1.3599 -1.9347 0.7298
N 1.7932 2.8380 -0.1757
H -2.8522 -1.1395 0.5687
H 0.9735 3.0569 0.3795
H 2.2222 1.4232 -1.4763
N -1.0887 -0.4599 -0.3204
H -1.6204 -2.3757 0.3004
H 0.9385 0.6757 1.0284
C -2.0945 -1.4937 -0.1249
H 0.1414 -0.2695 -2.0199
C 1.6574 -3.3667 0.3910
H 2.1571 -1.1580 -1.0762
O -3.1077 1.0873 1.4461
C -1.6478 0.7897 -0.7444
O -0.9333 2.2719 1.3263
H -0.8917 1.3841 -1.2575
H -3.2021 3.8323 0.7149
C 1.3667 -0.8942 -0.3610
H 2.7779 -2.7801 2.2248
H 1.9027 -3.5934 -0.6371
H 2.5673 2.7766 0.4843

CN(CC(F)(F)F)[C@@H]1CCS[C@@H](S(C)(=O)=O)C1, C9H16F3NO2S2:

Rotational constants (GHz): 0.700, 0.203, 0.191

33
CN(CC(F)(F)F)[C@@H]1CCS[C@@H](S(C)(=O)=O)C1 C9H16F3NO2S2
C -0.3353 -0.6734 0.6502
H 2.2698 2.2044 1.5266
N 1.7737 0.5066 0.3422
H -2.2238 2.4172 -1.1321
C -3.2908 -2.5835 -1.6074
S -2.8065 0.4012 -0.1168
F 2.2348 -0.7646 2.8798
O -0.8699 -3.2427 -0.9305
C 0.4197 0.3527 -0.1932
H 0.8880 1.2728 2.0926
F 3.9777 0.2535 2.1300
H -3.6600 -3.1157 -0.7351
H -0.5343 2.1089 0.6466
H -3.2366 -3.2541 -2.4620
O -1.1879 -1.3010 -2.4423
H 0.5492 -0.0676 -1.1921
C 2.7164 1.0317 -0.6325
H -2.2397 -1.6455 0.8765
C 2.7359 0.4373 2.5891
H 3.7246 0.9701 -0.2311
H 2.6732 0.4253 -1.5347
H 0.2462 2.3757 -0.9130
H -3.8959 -1.7123 -1.8343
C -0.3532 1.6670 -0.3364
C 1.8615 1.1913 1.6121
C -1.6846 1.4746 -1.0460
H 2.5191 2.0784 -0.9035
H -1.5433 1.0594 -2.0418
H -0.4673 -0.2974 1.6669
S -1.6221 -2.0833 -1.3171
C -1.7341 -1.0217 0.1372
F 2.8344 1.1187 3.7409
H 0.2613 -1.5836 0.7115

CN(CC(F)(F)F)[C@@H]1CCS[C@H](S(C)(=O)=O)C1, C9H16F3NO2S2:

Rotational constants (GHz): 0.823, 0.184, 0.165

33
CN(CC(F)(F)F)[C@@H]1CCS[C@H](S(C)(=O)=O)C1 C9H16F3NO2S2
C -1.3015 -0.2086 -1.3428
H 2.7745 0.7822 -0.3725
C 2.7368 -0.2218 0.0653
H 0.7995 -0.4140 -1.4998
H 3.6877 -0.4076 0.5585
H -2.8970 0.8104 -3.6280
H -0.7447 -1.2559 1.8366
H -0.5162 0.3608 2.5130
H 2.6354 -0.9478 -0.7365
F 2.6619 1.6808 3.9014
H -2.1332 1.3192 0.9237
C -2.1171 0.2502 1.1435
H -3.8018 -0.5919 -2.9639
F 3.1754 2.0381 1.8376
O -0.3897 -0.4219 -3.7625
H -3.0767 -0.6788 -4.5965
H 1.3149 -0.3296 3.1041
C 0.0363 -0.6439 -0.7582
O -1.6275 -2.3591 -2.8220
H 0.3725 1.1562 0.3469
H -1.3107 0.8710 -1.5187
H -2.8528 0.0604 1.9231
C -0.7345 -0.1900 1.5992
S -1.4672 -0.9440 -2.9715
C 2.2530 1.4961 2.6399
H 0.0269 -1.7231 -0.5946
S -2.7032 -0.6627 -0.3002
C -2.9763 -0.2726 -3.5925
N 1.6601 -0.3861 1.0389
C 0.3519 0.0735 0.5575
C 2.0430 0.0128 2.3724
H 2.9899 -0.4673 2.6166
F 1.1305 2.2152 2.4818

CN(CC(F)(F)F)[C@@H]1CS[C@]1(Cl)S(C)(=O)=O, C7H11ClF3NO2S2:

Rotational constants (GHz): 0.665, 0.259, 0.254

27
CN(CC(F)(F)F)[C@@H]1CS[C@]1(Cl)S(C)(=O)=O C7H11ClF3NO2S2
S 1.3090 0.5414 1.4215
H -1.7134 -0.7921 1.2341
Cl 2.5790 -1.6785 0.0539
H 1.2990 0.5867 -2.0080
C -1.1947 -1.6127 0.7495
H 2.6179 1.2218 3.1791
F -2.5062 1.2085 -2.7374
C -1.1797 1.0612 -0.7760
O 1.8649 1.3831 0.4036
F -3.1177 2.3560 -1.0171
N -0.5386 -0.1502 -1.2327
H -1.8883 -2.3837 0.4307
H 2.1306 -0.4855 3.3663
H -0.5952 1.9476 -1.0312
O 0.0813 0.9244 2.0588
C 0.4052 0.0416 -2.3256
C -0.1822 -1.1723 -0.3146
C 1.0366 -1.0995 0.6969
C -2.5488 1.2070 -1.4001
H -0.0817 0.5899 -3.1280
C 2.5136 0.2622 2.6770
H -1.3206 1.0746 0.3009
F -3.3668 0.2134 -1.0326
H 0.0767 -2.0539 -0.9041
H 3.4496 -0.0418 2.2213
H 0.7053 -0.9317 -2.7111
S 0.1653 -2.2176 1.8250

CN(CC(F)(F)F)c1ncncc1N(O)/C=C/c1cscn1, C12H12F3N5OS:

Rotational constants (GHz): 0.480, 0.115, 0.107

34
CN(CC(F)(F)F)c1ncncc1N(O)/C=C/c1cscn1 C12H12F3N5OS
H -2.7784 1.4831 3.3031
H -0.6720 -1.1996 -2.8909
C 1.1878 -1.6183 0.3288
H -5.9821 -1.4822 2.2057
H 1.0058 -2.2833 -0.5133
C 3.3700 -0.4677 0.1727
O -1.2299 -0.4876 -2.5638
C -1.9300 -0.3964 -0.3717
C -3.1920 0.0634 1.6721
C 0.0600 0.7787 -1.0744
H -1.3793 2.1096 -1.9002
H 0.2366 -1.3397 0.7725
F 3.7036 -2.4584 -1.0650
C 4.0947 -1.1800 -0.9494
C 1.3829 0.6892 -0.5902
H 3.7623 0.5421 0.2275
C -5.1087 -0.8508 2.2513
H 1.7709 -2.1586 1.0713
N 1.9447 -0.4304 -0.0414
N 0.4014 3.1061 -1.5613
F 3.8819 -0.5979 -2.1297
C -2.0525 0.2638 0.7906
H -1.2994 0.9736 1.1067
H 3.5953 -0.9998 1.0957
C -0.3672 2.0170 -1.5255
S -4.8682 0.2280 3.5683
F 5.4116 -1.1847 -0.7231
H -2.6859 -1.0933 -0.7024
N -0.8080 -0.3465 -1.1995
N -4.1800 -0.8443 1.3449
C -3.4014 0.7318 2.8494
N 2.1658 1.7801 -0.6575
H 2.3146 3.7511 -1.1701
C 1.6450 2.9018 -1.1311